## Bond dissociation enthalpy by substituent (computed, isolated molecules, 298.15 K, from a machine-learned potential, ±2 kJ/mol)

substituent: molecule, product, bond dissociation enthalpy (kJ/mol)
2-furyl: N#CCC(N)Cc1ccco1, N#CC[CH]N + [CH2]c1ccco1, 289.8
vinyl: C=CCC(N)CC#N, [CH2]C=C + N#CC[CH]N, 291.2
isopropenyl: C=C(C)CC(N)CC#N, [CH2]C(=C)C + N#CC[CH]N, 297.1
dimethylamino: CN(C)CC(N)CC#N, [CH2]N(C)C + N#CC[CH]N, 316.4
methylthio: CSCC(N)CC#N, [CH2]SC + N#CC[CH]N, 319.6
formyl: N#CCC(N)CC=O, N#CC[CH]N + [CH2]C=O, 322.2
mercapto: N#CCC(N)CS, N#CC[CH]N + [CH2]S, 325.1
cyclopropyl: N#CCC(N)CC1CC1, N#CC[CH]N + [CH2]C1CC1, 338.7
tert-butyl: CC(C)(C)CC(N)CC#N, [CH2]C(C)(C)C + N#CC[CH]N, 341.3
H: CC(N)CC#N, [CH3] + N#CC[CH]N, 351.5
fluoromethyl: N#CCC(N)CCF, N#CC[CH]N + [CH2]CF, 353.4
aminomethyl: N#CCC(N)CCN, N#CC[CH]N + [CH2]CN, 353.7
fluoro: N#CCC(N)CF, N#CC[CH]N + [CH2]F, 355.2
methylsulfonyl: CS(=O)(=O)CC(N)CC#N, [CH2]S(C)(=O)=O + N#CC[CH]N, 359.9

dimethylphosphino: CP(C)C(CO)Cc1cccs1, CP(C)C([CH]c1cccs1)CO + [H], 342.1
acetyl: CC(=O)C(CO)Cc1cccs1, CC(=O)C([CH]c1cccs1)CO + [H], 353.4
isopropyl: CC(C)C(CO)Cc1cccs1, CC(C)C([CH]c1cccs1)CO + [H], 354.9
cyclobutyl: OCC(Cc1cccs1)C1CCC1, OCC([CH]c1cccs1)C1CCC1 + [H], 357.2
H: OCCCc1cccs1, OCC[CH]c1cccs1 + [H], 358.1
4-methylphenyl: Cc1ccc(C(CO)Cc2cccs2)cc1, Cc1ccc(C([CH]c2cccs2)CO)cc1 + [H], 359.1

fluoro: O=[N+]([O-])CCc1cccc(F)c1, [CH2][N+](=O)[O-] + [CH2]c1cccc(F)c1, 328.5
trifluoromethyl: O=[N+]([O-])CCc1cccc(C(F)(F)F)c1, [CH2][N+](=O)[O-] + [CH2]c1cccc(C(F)(F)F)c1, 328.6
cyano: N#Cc1cccc(CC[N+](=O)[O-])c1, [CH2]c1cccc(C#N)c1 + [CH2][N+](=O)[O-], 328.7
chloro: O=[N+]([O-])CCc1cccc(Cl)c1, [CH2][N+](=O)[O-] + [CH2]c1cccc(Cl)c1, 328.8
bromo: O=[N+]([O-])CCc1cccc(Br)c1, [CH2][N+](=O)[O-] + [CH2]c1cccc(Br)c1, 328.9
nitro: O=[N+]([O-])CCc1cccc([N+](=O)[O-])c1, [CH2][N+](=O)[O-] + [CH2]c1cccc([N+](=O)[O-])c1, 329.1
H: O=[N+]([O-])CCc1ccccc1, [CH2][N+](=O)[O-] + [CH2]c1ccccc1, 329.5
ethynyl: C#Cc1cccc(CC[N+](=O)[O-])c1, C#Cc1cccc([CH2])c1 + [CH2][N+](=O)[O-], 329.8
formyl: O=Cc1cccc(CC[N+](=O)[O-])c1, [CH2]c1cccc(C=O)c1 + [CH2][N+](=O)[O-], 330.0
mercapto: O=[N+]([O-])CCc1cccc(S)c1, [CH2][N+](=O)[O-] + [CH2]c1cccc(S)c1, 330.0
vinyl: C=Cc1cccc(CC[N+](=O)[O-])c1, [CH2]c1cccc(C=C)c1 + [CH2][N+](=O)[O-], 330.0
acetoxy: CC(=O)Oc1cccc(CC[N+](=O)[O-])c1, [CH2]c1cccc(OC(C)=O)c1 + [CH2][N+](=O)[O-], 330.1
methyl: Cc1cccc(CC[N+](=O)[O-])c1, [CH2]c1cccc(C)c1 + [CH2][N+](=O)[O-], 330.4
carboxy: O=C(O)c1cccc(CC[N+](=O)[O-])c1, [CH2]c1cccc(C(=O)O)c1 + [CH2][N+](=O)[O-], 330.7
hydroxy: O=[N+]([O-])CCc1cccc(O)c1, [CH2][N+](=O)[O-] + [CH2]c1cccc(O)c1, 330.8
hydroxymethyl: O=[N+]([O-])CCc1cccc(CO)c1, [CH2][N+](=O)[O-] + [CH2]c1cccc(CO)c1, 330.9
acetyl: CC(=O)c1cccc(CC[N+](=O)[O-])c1, [CH2]c1cccc(C(C)=O)c1 + [CH2][N+](=O)[O-], 330.9
methylsulfonyl: CS(=O)(=O)c1cccc(CC[N+](=O)[O-])c1, [CH2]c1cccc(S(C)(=O)=O)c1 + [CH2][N+](=O)[O-], 331.0
methoxycarbonyl: COC(=O)c1cccc(CC[N+](=O)[O-])c1, [CH2]c1cccc(C(=O)OC)c1 + [CH2][N+](=O)[O-], 331.0
aminomethyl: NCc1cccc(CC[N+](=O)[O-])c1, [CH2]c1cccc(CN)c1 + [CH2][N+](=O)[O-], 331.3
methoxy: COc1cccc(CC[N+](=O)[O-])c1, [CH2]c1cccc(OC)c1 + [CH2][N+](=O)[O-], 331.4
ethyl: CCc1cccc(CC[N+](=O)[O-])c1, [CH2]c1cccc(CC)c1 + [CH2][N+](=O)[O-], 331.5
isopropyl: CC(C)c1cccc(CC[N+](=O)[O-])c1, [CH2]c1cccc(C(C)C)c1 + [CH2][N+](=O)[O-], 331.6
methylthio: CSc1cccc(CC[N+](=O)[O-])c1, [CH2]c1cccc(SC)c1 + [CH2][N+](=O)[O-], 331.6
tert-butyl: CC(C)(C)c1cccc(CC[N+](=O)[O-])c1, [CH2]c1cccc(C(C)(C)C)c1 + [CH2][N+](=O)[O-], 331.6
phenyl: O=[N+]([O-])CCc1cccc(-c2ccccc2)c1, [CH2][N+](=O)[O-] + [CH2]c1cccc(-c2ccccc2)c1, 331.9
cyclopropyl: O=[N+]([O-])CCc1cccc(C2CC2)c1, [CH2][N+](=O)[O-] + [CH2]c1cccc(C2CC2)c1, 332.0
amino: Nc1cccc(CC[N+](=O)[O-])c1, [CH2]c1cccc(N)c1 + [CH2][N+](=O)[O-], 332.7
acetamido: CC(=O)Nc1cccc(CC[N+](=O)[O-])c1, [CH2]c1cccc(NC(C)=O)c1 + [CH2][N+](=O)[O-], 332.8
benzyl: O=[N+]([O-])CCc1cccc(Cc2ccccc2)c1, [CH2][N+](=O)[O-] + [CH2]c1cccc(Cc2ccccc2)c1, 333.1
carbamoyl: NC(=O)c1cccc(CC[N+](=O)[O-])c1, [CH2]c1cccc(C(N)=O)c1 + [CH2][N+](=O)[O-], 333.2
dimethylamino: CN(C)c1cccc(CC[N+](=O)[O-])c1, [CH2]c1cccc(N(C)C)c1 + [CH2][N+](=O)[O-], 334.8